**Computed proton affinities (isolated molecules, 298.15 K, ±0.5 kcal/mol)**

O=C(O)c1cccc(C(=O)CF)c1

ion formed,atom,proton affinity (kcal/mol)
O=C(O)c1cccc(C(=[OH+])CF)c1,O,201.3
O=C(CF)c1cccc(C(O)=[OH+])c1,O,194.7

C=Cc1ccc(O)cc1

ion formed,atom,proton affinity (kcal/mol)
C=Cc1ccc([OH2+])cc1,O,178.8

CP(C)C(Cl)Cl

ion formed,atom,proton affinity (kcal/mol)
C[PH+](C)C(Cl)Cl,P,215.4

CN(CC1CC1)C(=O)C[N+](=O)[O-]

ion formed,atom,proton affinity (kcal/mol)
CN(CC1CC1)C(=[OH+])C[N+](=O)[O-],O,212.4

CC(=O)c1ncccc1C(C)(C)C

ion formed,atom,proton affinity (kcal/mol)
CC(=O)c1[nH+]cccc1C(C)(C)C,N,222.4
CC(=[OH+])c1ncccc1C(C)(C)C,O,209.7

C=CC1COC(C#N)C1

ion formed,atom,proton affinity (kcal/mol)
C=CC1COC(C#[NH+])C1,N,191.4
C=CC1C[OH+]C(C#N)C1,O,184.1

CP(C)CC(N)(O)[N+](=O)[O-]

ion formed,atom,proton affinity (kcal/mol)
C[PH+](C)CC(N)(O)[N+](=O)[O-],P,224.9
CP(C)CC([NH3+])(O)[N+](=O)[O-],N,207.7
CP(C)CC(N)([OH2+])[N+](=O)[O-],O,189.9

Cc1ccnc(C(CCO)S(=O)(=O)Nc2ncns2)c1C=NO

ion formed,atom,proton affinity (kcal/mol)
Cc1cc[nH+]c(C(CCO)S(=O)(=O)Nc2ncns2)c1C=NO,N,229.8
Cc1ccnc(C(CCO)S(=O)(=O)Nc2nc[nH+]s2)c1C=NO,N,221.4
Cc1ccnc(C(CCO)S(=O)(=O)Nc2[nH+]cns2)c1C=NO,N,220.7
Cc1ccnc(C(CCO)S(=O)(=O)Nc2ncns2)c1C=[NH+]O,N,218.1

CN(C)CNc1cccc([N+](=O)[O-])c1

ion formed,atom,proton affinity (kcal/mol)
C[NH+](C)CNc1cccc([N+](=O)[O-])c1,N,225.5
CN(C)C[NH2+]c1cccc([N+](=O)[O-])c1,N,213.2

CSC1OC1OC(C)=O

ion formed,atom,proton affinity (kcal/mol)
CSC1OC1OC(C)=[OH+],O,200.8
C[SH+]C1OC1OC(C)=O,S,194.8
CSC1OC1[OH+]C(C)=O,O,182.8

CCc1c[nH]c2cc(O)ccc12

ion formed,atom,proton affinity (kcal/mol)
CCc1c[nH]c2cc([OH2+])ccc12,O,186.1